Cube of single atoms of Br and K, K9Br9, calculated

Start (Å):
K 3.13 0.02 -0.11
Br 6.40 -0.04 -0.02
K 6.69 2.80 0.10
Br 6.66 6.01 -0.16
K 4.33 6.78 0.02
Br 1.21 6.83 -0.11
K -0.09 4.68 0.03
Br 0.12 0.03 4.84
K 4.55 0.04 6.59
Br 6.71 0.98 6.73
K 6.75 4.26 6.81
Br 5.92 6.77 6.77
K 2.88 6.68 6.77
Br 0.01 6.32 6.62
K 0.07 3.11 6.76
Br 6.74 0.04 3.17
K 6.69 6.67 3.37
Br 0.07 6.78 3.36

Relaxed: K9Br9
Energy released: 13.6 eV, ±2%